# Proton affinities, computed (isolated molecules, 298.15 K, ±1.9 kJ/mol)

## C=CC(N=C=O)SC

ion formed: atom | proton affinity (kJ/mol)
C=CC(N=C=O)[SH+]C: S | 816.7
C=CC(N=C=[OH+])SC: O | 725.7

## NCCOP(=O)(O)O

[NH3+]CCOP(=O)(O)O: N | 937.6

## NC(=O)CF

NC(=[OH+])CF: O | 830.9

## CSCNCF

CSC[NH2+]CF: N | 867.8
C[SH+]CNCF: S | 830.9

## NCNC(=O)NC(F)F

[NH3+]CNC(=O)NC(F)F: N | 916.7
NCNC(=[OH+])NC(F)F: O | 895.5

## CSN1CCCCC1

CS[NH+]1CCCCC1: N | 932.8
C[SH+]N1CCCCC1: S | 862.6

## CCC1COC(S)C1

CCC1C[OH+]C(S)C1: O | 835.5

## Cc1cc(C(=O)O)on1

Cc1cc(C(=O)O)o[nH+]1: N | 850.7
Cc1cc(C(=O)[OH2+])on1: O | 710.1

## N#CC1=CC(F)C1

[NH+]#CC1=CC(F)C1: N | 774.6

## CN(CC(N)=O)[N+](=O)[O-]

CN(CC(N)=[OH+])[N+](=O)[O-]: O | 864.9
C[NH+](CC(N)=O)[N+](=O)[O-]: N | 834.5

## COCc1cnn[nH]1

COCc1c[nH+]n[nH]1: N | 925.6
COCc1cn[nH+][nH]1: N | 881.0
C[OH+]Cc1cnn[nH]1: O | 769.0